## Reaction thermochemistry, calculated (gas phase, 298.15 K, from a machine-learned potential, ±0.03 eV)

reaction	type	ΔH (eV)	Gibbs energy of reaction (eV)
N=C(CC1CC1)OC(Cl)C1CCC1 + hydrogen chloride, Cl → N=C(CC1CC1)OCC1CCC1 + chlorine, ClCl	reverse of the chlorination of a saturated carbon	1.405	1.375
ethylcyclopropane, CCC1CC1 + N=COCC1CCC1 → N=C(CC1CC1)OCC1CCC1 + methane, C	reverse of the exchange of groups with methane	-0.385	-0.288
CCCCC(=N)OCC1CCC1 → N=C(CC1CC1)OCC1CCC1 + hydrogen, [H][H]	reverse of the opening of the three-membered ring with hydrogen	1.561	1.216
CCCCCOC(=N)CC1CC1 → N=C(CC1CC1)OCC1CCC1 + hydrogen, [H][H]	reverse of the opening of the four-membered ring with hydrogen	1.416	1.083